**Calculated bond dissociation enthalpy by substituent (isolated molecules, 298.15 K, ±0.5 kcal/mol)**

substituent	molecule	product	bond dissociation enthalpy (kcal/mol)
phenyl	O=C(Cc1ccccc1)c1cccc(S)c1	O=C(Cc1ccccc1)c1[c]c(S)ccc1 + [H]	111.1
benzyl	O=C(CCc1ccccc1)c1cccc(S)c1	O=C(CCc1ccccc1)c1[c]c(S)ccc1 + [H]	111.7
mercapto	O=C(CS)c1cccc(S)c1	O=C(CS)c1[c]c(S)ccc1 + [H]	111.8
cyano	N#CCC(=O)c1cccc(S)c1	N#CCC(=O)c1[c]c(S)ccc1 + [H]	111.9
tert-butyl	CC(C)(C)CC(=O)c1cccc(S)c1	CC(C)(C)CC(=O)c1[c]c(S)ccc1 + [H]	112.2
H	CC(=O)c1cccc(S)c1	CC(=O)c1[c]c(S)ccc1 + [H]	112.3
methoxy	COCC(=O)c1cccc(S)c1	COCC(=O)c1[c]c(S)ccc1 + [H]	112.4
acetamido	CC(=O)NCC(=O)c1cccc(S)c1	CC(=O)NCC(=O)c1[c]c(S)ccc1 + [H]	112.5
amino	NCC(=O)c1cccc(S)c1	NCC(=O)c1[c]c(S)ccc1 + [H]	112.5
isopropyl	CC(C)CC(=O)c1cccc(S)c1	CC(C)CC(=O)c1[c]c(S)ccc1 + [H]	112.6
formyl	O=CCC(=O)c1cccc(S)c1	O=CCC(=O)c1[c]c(S)ccc1 + [H]	112.6
hydroxymethyl	O=C(CCO)c1cccc(S)c1	O=C(CCO)c1[c]c(S)ccc1 + [H]	112.8